# Heats of reaction (calculated, isolated molecules, 298.15 K, ±0.03 eV)

reaction	type	heat of reaction (eV)	Gibbs energy of reaction (eV)	log10 K
Cc1ccc(C=CC=C=O)cc1 + water, O ⇌ Cc1ccc(CC(O)C=C=O)cc1	addition of water to the C=C bond	-0.223	0.277	-4.7
[SiH3]N1CC1 + chlorine, ClCl ⇌ [SiH3]N1CC1Cl + hydrogen chloride, Cl	chlorination of a saturated carbon	-1.303	-1.287	21.8